**Computed geometry and vibrations (gas phase, Å, at the energy minimum)**

C=CO[C@H](/C=C/C1CCC1)C(C)C, C12H20O:

Frequencies (harmonic, cm-1): 27, 59, 63, 88, 97, 105, 151, 167, 224, 237, 250, 264, 279, 315, 357, 380, 418, 453, 512, 599, 618, 646, 710, 781, 794, 826, 830, 871, 912, 931, 939, 952, 956, 973, 987, 991, 999, 1001, 1026, 1042, 1055, 1106, 1142, 1184, 1199, 1204, 1222, 1232, 1241, 1257, 1258, 1264, 1284, 1285, 1319, 1328, 1334, 1356, 1368, 1380, 1405, 1415, 1424, 1448, 1481, 1491, 1496, 1501, 1511, 1516, 1521, 1677, 1718, 3015, 3032, 3037, 3040, 3052, 3053, 3061, 3069, 3105, 3106, 3108, 3114, 3115, 3119, 3127, 3134, 3151, 3181, 3200, 3279
Zero-point energy: 8.031 eV
Entropy at 298.15 K (vibrations below 60 cm^-1 counted as 60): 508.6 J/(mol K)
Rotational constants (GHz): 1.050, 0.435, 0.338

33
C=CO[C@H](/C=C/C1CCC1)C(C)C C12H20O
C 0.617 2.761 0.771
H -0.389 2.440 0.500
H 2.651 2.419 0.206
H 0.775 2.527 1.824
C 2.729 -2.020 0.626
H -2.087 -2.455 1.461
H 1.740 0.370 1.167
C -3.213 -0.452 0.160
H -4.522 -2.075 1.046
C -3.811 -1.872 0.250
H -3.145 0.008 1.147
H -0.556 -0.355 1.375
C 1.659 2.091 -0.113
H 3.236 -2.960 0.772
H 1.814 -1.841 1.164
C -0.606 -0.486 0.295
H 1.618 3.548 -1.702
C -1.855 -1.092 -0.229
C 0.429 -0.098 -0.451
C 1.652 0.573 0.094
H 0.402 -0.234 -1.528
H -2.106 -3.343 -0.077
H -3.653 0.260 -0.535
H 0.667 3.843 0.656
H -4.243 -2.179 -0.701
H 4.170 -1.378 -0.777
C 3.263 -1.150 -0.233
H 0.458 2.241 -1.909
C -2.372 -2.407 0.410
H -1.794 -1.204 -1.313
H 2.176 1.953 -2.215
O 2.828 0.089 -0.562
C 1.469 2.476 -1.575

C=CO[C@H](/C=C\C1CCC1)COC, C11H18O2:

Frequencies (harmonic, cm-1): 27, 38, 44, 69, 78, 86, 101, 127, 162, 194, 234, 268, 329, 346, 353, 388, 456, 506, 587, 627, 660, 701, 762, 784, 797, 846, 908, 919, 931, 937, 950, 967, 985, 1002, 1016, 1040, 1078, 1108, 1126, 1134, 1178, 1182, 1191, 1202, 1216, 1232, 1244, 1250, 1251, 1255, 1269, 1280, 1282, 1330, 1338, 1345, 1373, 1419, 1439, 1453, 1482, 1482, 1491, 1499, 1513, 1516, 1528, 1696, 1707, 2989, 2998, 3030, 3046, 3052, 3055, 3057, 3067, 3082, 3113, 3122, 3126, 3135, 3138, 3158, 3161, 3178, 3275
Zero-point energy: 7.383 eV
Entropy at 298.15 K (vibrations below 60 cm^-1 counted as 60): 518.1 J/(mol K)
Rotational constants (GHz): 0.934, 0.479, 0.341

31
C=CO[C@H](/C=C\C1CCC1)COC C11H18O2
H -0.988 -3.664 1.644
O -0.555 1.029 2.593
H -1.841 1.557 0.442
H -1.038 1.510 -1.794
C -1.007 -1.059 1.644
O -0.644 -1.914 0.588
H -0.927 -3.780 -0.129
H 0.724 0.113 1.255
H -0.438 -0.711 -3.162
H 2.600 -1.050 -2.908
H -0.700 2.843 4.478
H 0.574 3.951 3.694
H 1.020 1.559 -3.227
H -2.354 -3.080 0.667
C 0.699 0.213 -1.540
H 0.368 -1.936 -2.159
C 0.137 2.198 2.660
C 0.445 -0.928 -2.560
H -2.095 -0.936 1.694
H 0.818 2.385 1.837
C -0.347 0.285 1.393
C 1.603 0.874 -2.611
C -1.265 -3.173 0.706
C -0.479 0.965 -1.037
C 1.737 -0.505 -3.290
H 1.307 -0.176 -0.725
H 1.746 -0.541 -4.376
H 2.507 1.379 -2.273
H -0.660 -1.454 2.605
C -0.010 3.046 3.674
C -0.938 0.999 0.217

C=CO[C@H](/C=C/C1CCC1)OC, C10H16O2:

Frequencies (harmonic, cm-1): 29, 40, 73, 83, 99, 109, 142, 170, 214, 243, 282, 300, 343, 401, 431, 514, 594, 669, 704, 731, 785, 808, 832, 852, 895, 915, 938, 951, 973, 981, 1000, 1009, 1042, 1065, 1082, 1116, 1155, 1185, 1191, 1195, 1204, 1228, 1249, 1257, 1258, 1266, 1284, 1297, 1324, 1341, 1386, 1401, 1404, 1440, 1482, 1484, 1492, 1499, 1517, 1520, 1697, 1724, 3020, 3022, 3054, 3056, 3062, 3069, 3096, 3116, 3120, 3134, 3154, 3155, 3162, 3171, 3191, 3273
Zero-point energy: 6.618 eV
Entropy at 298.15 K (vibrations below 60 cm^-1 counted as 60): 485.0 J/(mol K)
Rotational constants (GHz): 1.660, 0.408, 0.360

28
C=CO[C@H](/C=C/C1CCC1)OC C10H16O2
H 1.170 -1.610 -2.881
H 2.981 -0.240 -3.935
H -0.423 -0.371 -1.212
H 2.491 -2.455 -2.050
C 0.113 -0.663 0.781
H 1.350 1.039 -2.533
C 2.064 -1.479 -2.272
H -1.513 -1.636 1.788
O -1.353 0.203 2.496
C 2.978 -0.383 -2.857
H -1.586 2.195 4.168
H -3.754 0.274 1.616
C 0.394 -0.515 -0.513
O -2.190 -0.313 0.383
C -1.268 -0.658 1.361
C -3.531 -0.443 0.827
H -0.783 1.746 1.227
H -3.718 -1.454 1.197
H 4.003 -0.498 -2.510
H -1.042 3.478 2.935
C 1.766 -0.534 -1.079
H 2.757 1.458 -1.535
C -1.256 2.449 3.172
H -4.164 -0.251 -0.034
H 0.905 -0.808 1.507
C -1.105 1.519 2.235
C 2.208 0.638 -1.993
H 2.505 -0.687 -0.290

C=CO[C@H](/C=C\C1CCC1)OC, C10H16O2:

Frequencies (harmonic, cm-1): 34, 37, 43, 91, 105, 126, 148, 167, 222, 240, 255, 347, 356, 426, 468, 539, 593, 672, 695, 706, 765, 794, 811, 849, 888, 914, 938, 954, 969, 979, 999, 1014, 1031, 1041, 1080, 1110, 1149, 1169, 1188, 1195, 1204, 1227, 1243, 1255, 1257, 1268, 1278, 1283, 1340, 1344, 1372, 1403, 1439, 1449, 1482, 1482, 1491, 1498, 1517, 1520, 1695, 1704, 3019, 3023, 3053, 3058, 3068, 3083, 3097, 3115, 3123, 3134, 3137, 3156, 3169, 3188, 3193, 3272
Zero-point energy: 6.617 eV
Entropy at 298.15 K (vibrations below 60 cm^-1 counted as 60): 481.0 J/(mol K)
Rotational constants (GHz): 1.528, 0.542, 0.450

28
C=CO[C@H](/C=C\C1CCC1)OC C10H16O2
H -1.215 2.212 -3.271
H -0.395 0.987 2.472
H 3.506 -0.997 1.070
H -2.980 1.996 -3.298
C -0.164 0.854 1.419
C -1.266 -2.495 -1.294
O -0.591 -0.249 -1.372
C 2.367 0.611 2.016
H -2.033 1.635 0.850
C -1.479 -1.216 -1.000
C 1.385 -1.234 1.542
C -2.042 1.571 -2.957
H -2.359 -0.872 -0.473
H -0.082 1.660 -1.336
O -2.114 1.510 -1.542
H 0.798 -1.471 2.430
H 3.035 1.397 1.670
H 1.213 -1.995 0.785
H 1.421 0.356 0.071
H -1.991 -3.235 -0.995
C 2.834 -0.856 1.915
H -1.908 0.579 -3.388
C -0.926 1.074 -0.960
H 3.271 -1.316 2.797
H 2.033 0.847 3.028
C 1.158 0.244 1.122
C -1.091 1.212 0.527
H -0.383 -2.808 -1.829

C=CO[C@H](/C=C/C1CCC1)c1ccc(F)cc1, C15H17FO:

Frequencies (harmonic, cm-1): 21, 27, 47, 63, 73, 99, 126, 150, 164, 219, 236, 247, 289, 335, 366, 407, 420, 437, 456, 504, 540, 587, 623, 643, 653, 708, 735, 772, 787, 809, 830, 835, 840, 852, 880, 914, 938, 951, 956, 972, 980, 990, 991, 993, 1022, 1034, 1041, 1095, 1111, 1149, 1174, 1192, 1204, 1216, 1227, 1242, 1257, 1258, 1264, 1264, 1279, 1284, 1307, 1316, 1321, 1339, 1356, 1364, 1406, 1446, 1448, 1482, 1492, 1517, 1550, 1646, 1658, 1678, 1721, 3028, 3054, 3055, 3062, 3069, 3115, 3118, 3120, 3135, 3152, 3173, 3179, 3196, 3205, 3216, 3216, 3274
Zero-point energy: 7.699 eV
Entropy at 298.15 K (vibrations below 60 cm^-1 counted as 60): 540.8 J/(mol K)
Rotational constants (GHz): 0.649, 0.229, 0.183

34
C=CO[C@H](/C=C/C1CCC1)c1ccc(F)cc1 C15H17FO
H -2.286 2.109 -4.557
C -2.662 2.275 -3.549
H -0.101 -1.336 3.384
C -0.340 -2.376 3.231
H -1.886 0.858 -0.140
H 0.721 1.296 2.057
H -3.297 0.091 -3.450
C -0.370 -0.500 -0.612
H -0.488 -2.998 4.099
C -1.277 0.423 -0.930
H 4.513 -1.715 1.062
H -0.651 -3.998 1.913
H -0.868 0.432 -3.015
H -0.821 -0.473 1.465
C 2.373 -1.433 0.929
H 2.185 -2.386 0.456
H -3.689 1.082 -2.030
C -0.104 -0.950 0.790
C -1.504 2.461 -2.547
H 3.045 1.954 2.669
C 1.547 0.633 1.835
C 3.671 -1.070 1.267
H -0.573 2.903 -2.896
H 0.252 -0.950 -1.379
C -2.980 0.938 -2.846
C 3.877 0.149 1.885
H -1.840 2.991 -1.655
F 5.130 0.506 2.216
O -0.314 -2.361 0.810
C -1.528 0.930 -2.303
C 2.839 1.014 2.180
H -3.440 3.034 -3.579
C -0.440 -2.944 2.029
C 1.304 -0.587 1.211